Effects of one substituent, calculated (gas phase, 298.15 K, ±2 kJ/mol):

Bond dissociation enthalpy:

substituent	molecule	product	bond dissociation enthalpy (kJ/mol)
vinyl	C=CC1CCN(OC)CC1	C=C[C]1CCN(OC)CC1 + [H]	347
formyl	CON1CCC(C=O)CC1	CON1CC[C](C=O)CC1 + [H]	365
phenyl	CON1CCC(c2ccccc2)CC1	CON1CC[C](c2ccccc2)CC1 + [H]	366
ethynyl	C#CC1CCN(OC)CC1	C#C[C]1CCN(OC)CC1 + [H]	367
acetyl	CON1CCC(C(C)=O)CC1	CON1CC[C](C(C)=O)CC1 + [H]	373
carboxy	CON1CCC(C(=O)O)CC1	CON1CC[C](C(=O)O)CC1 + [H]	379
cyano	CON1CCC(C#N)CC1	CON1CC[C](C#N)CC1 + [H]	381
amino	CON1CCC(N)CC1	CON1CC[C](N)CC1 + [H]	382
dimethylamino	CON1CCC(N(C)C)CC1	CON1CC[C](N(C)C)CC1 + [H]	385
methylthio	CON1CCC(SC)CC1	CON1CC[C](SC)CC1 + [H]	388
mercapto	CON1CCC(S)CC1	CON1CC[C](S)CC1 + [H]	391
hydroxy	CON1CCC(O)CC1	CON1CC[C](O)CC1 + [H]	395
isopropyl	CON1CCC(C(C)C)CC1	CON1CC[C](C(C)C)CC1 + [H]	397
acetamido	CON1CCC(NC(C)=O)CC1	CON1CC[C](NC(C)=O)CC1 + [H]	399
tert-butyl	CON1CCC(C(C)(C)C)CC1	CON1CC[C](C(C)(C)C)CC1 + [H]	403
methylsulfonyl	CON1CCC(S(C)(=O)=O)CC1	CON1CC[C](S(C)(=O)=O)CC1 + [H]	405
aminomethyl	CON1CCC(CN)CC1	CON1CC[C](CN)CC1 + [H]	409
H	CON1CCCCC1	CON1CC[CH]CC1 + [H]	416
acetoxy	CON1CCC(OC(C)=O)CC1	CON1CC[C](OC(C)=O)CC1 + [H]	417
trifluoromethyl	CON1CCC(C(F)(F)F)CC1	CON1CC[C](C(F)(F)F)CC1 + [H]	418

substituent	molecule	product	bond dissociation enthalpy (kJ/mol)
4-(trifluoromethyl)phenyl	NC(=O)C(Br)Cc1ccc(C(F)(F)F)cc1	NC(=O)[CH]Br + [CH2]c1ccc(C(F)(F)F)cc1	306
silyl	NC(=O)C(Br)C[SiH3]	NC(=O)[CH]Br + [CH2][SiH3]	343
bromo	NC(=O)C(Br)CBr	NC(=O)[CH]Br + [CH2]Br	346
hydroxy	NC(=O)C(Br)CO	NC(=O)[CH]Br + [CH2]O	350
methyl	CCC(Br)C(N)=O	[CH2]C + NC(=O)[CH]Br	353
H	CC(Br)C(N)=O	[CH3] + NC(=O)[CH]Br	355
benzyl	NC(=O)C(Br)CCc1ccccc1	NC(=O)[CH]Br + [CH2]Cc1ccccc1	360

Proton affinity:

substituent	molecule	product	proton affinity (kJ/mol)
nitro	O=[N+]([O-])c1cnccc1C(F)(F)F	O=[N+]([O-])c1c[nH+]ccc1C(F)(F)F	841
cyano	N#Cc1cnccc1C(F)(F)F	N#Cc1c[nH+]ccc1C(F)(F)F	844
trifluoromethyl	FC(F)(F)c1ccncc1C(F)(F)F	FC(F)(F)c1cc[nH+]cc1C(F)(F)F	862
methylsulfonyl	CS(=O)(=O)c1cnccc1C(F)(F)F	CS(=O)(=O)c1c[nH+]ccc1C(F)(F)F	871
formyl	O=Cc1cnccc1C(F)(F)F	O=Cc1c[nH+]ccc1C(F)(F)F	877
carbamoyl	NC(=O)c1cnccc1C(F)(F)F	NC(=O)c1c[nH+]ccc1C(F)(F)F	892
H	FC(F)(F)c1ccncc1	FC(F)(F)c1cc[nH+]cc1	893
methylthio	CSc1cnccc1C(F)(F)F	CSc1c[nH+]ccc1C(F)(F)F	897
acetoxy	CC(=O)Oc1cnccc1C(F)(F)F	CC(=O)Oc1c[nH+]ccc1C(F)(F)F	902
vinyl	C=Cc1cnccc1C(F)(F)F	C=Cc1c[nH+]ccc1C(F)(F)F	906
methyl	Cc1cnccc1C(F)(F)F	Cc1c[nH+]ccc1C(F)(F)F	908
methoxy	COc1cnccc1C(F)(F)F	COc1c[nH+]ccc1C(F)(F)F	909
ethyl	CCc1cnccc1C(F)(F)F	CCc1c[nH+]ccc1C(F)(F)F	912
phenyl	FC(F)(F)c1ccncc1-c1ccccc1	FC(F)(F)c1cc[nH+]cc1-c1ccccc1	913
cyclopropyl	FC(F)(F)c1ccncc1C1CC1	FC(F)(F)c1cc[nH+]cc1C1CC1	917
tert-butyl	CC(C)(C)c1cnccc1C(F)(F)F	CC(C)(C)c1c[nH+]ccc1C(F)(F)F	921
amino	Nc1cnccc1C(F)(F)F	Nc1c[nH+]ccc1C(F)(F)F	921
acetamido	CC(=O)Nc1cnccc1C(F)(F)F	CC(=O)Nc1c[nH+]ccc1C(F)(F)F	925
benzyl	FC(F)(F)c1ccncc1Cc1ccccc1	FC(F)(F)c1cc[nH+]cc1Cc1ccccc1	925
aminomethyl	NCc1cnccc1C(F)(F)F	NCc1c[nH+]ccc1C(F)(F)F	925